Conformers (calculated, isolated molecules, atoms numbered as in the SMILES, hydrogens last, machine-learned potential, ±0.1 kcal/mol)

O=C(/C=C(/O)CO)COC(F)(F)F

conformer: shape | ΔE (kcal/mol)
1: O1-C2-C3-C4 1°; C3-C4-O5-H15 -180°; C3-C4-C6-O7 179°; C4-C6-O7-H18 -118°; O1-C2-C8-O9 -177°; hydrogen bond O5-H···O7 1.86 Å | 0.00
2: O1-C2-C3-C4 2°; C3-C4-O5-H15 -180°; C3-C4-C6-O7 179°; C4-C6-O7-H18 -116°; O1-C2-C8-O9 -164°; hydrogen bond O5-H···O7 1.86 Å | 0.22
3: O1-C2-C3-C4 2°; C3-C4-O5-H15 -179°; C3-C4-C6-O7 180°; C4-C6-O7-H18 -175°; O1-C2-C8-O9 -166°; hydrogen bond O5-H···O7 1.85 Å | 0.24
4: O1-C2-C3-C4 0°; C3-C4-O5-H15 179°; C3-C4-C6-O7 177°; C4-C6-O7-H18 162°; O1-C2-C8-O9 1°; hydrogen bond O5-H···O7 1.85 Å | 1.40

O=C(/C=C(\O)CO)COC(F)(F)F

1: O1-C2-C3-C4 0°; C3-C4-O5-H15 1°; C3-C4-C6-O7 6°; C4-C6-O7-H18 71°; O1-C2-C8-O9 175°; hydrogen bond O5-H···O1 1.65 Å | 0.00
2: O1-C2-C3-C4 1°; C3-C4-O5-H15 -1°; C3-C4-C6-O7 136°; C4-C6-O7-H18 49°; O1-C2-C8-O9 -174°; hydrogen bond O5-H···O1 1.65 Å | 0.24
3: O1-C2-C3-C4 -2°; C3-C4-O5-H15 1°; C3-C4-C6-O7 -135°; C4-C6-O7-H18 -50°; O1-C2-C8-O9 172°; hydrogen bond O5-H···O1 1.65 Å | 0.45
4: O1-C2-C3-C4 0°; C3-C4-O5-H15 0°; C3-C4-C6-O7 -3°; C4-C6-O7-H18 177°; O1-C2-C8-O9 170°; hydrogen bond O5-H···O1 1.65 Å | 0.68
5: O1-C2-C3-C4 0°; C3-C4-O5-H15 0°; C3-C4-C6-O7 -1°; C4-C6-O7-H18 177°; O1-C2-C8-O9 4°; hydrogen bond O5-H···O1 1.68 Å | 1.90

NS(=O)(=O)[C@@H]1CC[C@@H]1NC(=O)[C@H]1CCCc2ccccc21

1: H22-N1-S2-O3 -178°; N1-S2-C5-C6 -66°; C7-C8-N9-C10 144°; C8-N9-C10-O11 -5°; N9-C10-C12-C13 -128° | 0.00
2: H22-N1-S2-O3 122°; N1-S2-C5-C6 47°; C7-C8-N9-C10 67°; C8-N9-C10-O11 2°; N9-C10-C12-C13 -96°; hydrogen bond N9-H···O3 2.08 Å | 0.06
3: H22-N1-S2-O3 -158°; N1-S2-C5-C6 -174°; C7-C8-N9-C10 -174°; C8-N9-C10-O11 -1°; N9-C10-C12-C13 -99°; hydrogen bond N1-H···O11 2.02 Å | 0.09
4: H22-N1-S2-O3 103°; N1-S2-C5-C6 35°; C7-C8-N9-C10 -44°; C8-N9-C10-O11 14°; N9-C10-C12-C13 -122°; hydrogen bond N1-H···O11 1.89 Å | 0.38
5: H22-N1-S2-O3 8°; N1-S2-C5-C6 168°; C7-C8-N9-C10 79°; C8-N9-C10-O11 8°; N9-C10-C12-C13 -81°; hydrogen bond N9-H···O3 2.06 Å | 3.16

NS(=O)(=O)[C@@H]1CC[C@H]1NC(=O)[C@@H]1CCCc2ccccc21

1: H22-N1-S2-O3 -176°; N1-S2-C5-C6 164°; C7-C8-N9-C10 -164°; C8-N9-C10-O11 11°; N9-C10-C12-C13 -134°; hydrogen bond N1-H···O11 2.01 Å | 0.00
2: H22-N1-S2-O3 -28°; N1-S2-C5-C6 70°; C7-C8-N9-C10 -160°; C8-N9-C10-O11 10°; N9-C10-C12-C13 102°; hydrogen bond N1-H···O11 2.12 Å | 0.09
3: H22-N1-S2-O3 -101°; N1-S2-C5-C6 169°; C7-C8-N9-C10 -158°; C8-N9-C10-O11 0°; N9-C10-C12-C13 -120°; hydrogen bond N1-H···O11 2.06 Å | 0.33
4: H22-N1-S2-O3 172°; N1-S2-C5-C6 77°; C7-C8-N9-C10 -160°; C8-N9-C10-O11 9°; N9-C10-C12-C13 99°; hydrogen bond N1-H···O11 2.03 Å | 0.67
5: H22-N1-S2-O3 179°; N1-S2-C5-C6 -72°; C7-C8-N9-C10 62°; C8-N9-C10-O11 -11°; N9-C10-C12-C13 92° | 1.56

CN(C)c1ccc(NC(=O)O)[nH]1

1: C1-N2-C4-C5 7°; C6-C7-N8-C9 -177°; C7-N8-C9-O10 -1°; N8-C9-O11-H22 180°; hydrogen bond N12-H···O10 2.07 Å | 0.00
2: C1-N2-C4-C5 -123°; C6-C7-N8-C9 -140°; C7-N8-C9-O10 173°; N8-C9-O11-H22 179° | 3.27
3: C1-N2-C4-C5 15°; C6-C7-N8-C9 -11°; C7-N8-C9-O10 -3°; N8-C9-O11-H22 -180° | 5.05
4: C1-N2-C4-C5 122°; C6-C7-N8-C9 176°; C7-N8-C9-O10 1°; N8-C9-O11-H22 3°; hydrogen bond N12-H···O10 2.05 Å | 7.46

CC(C)[C@@H]1C=CCC[C@@H]1C1CCC1

1: C1-C2-C4-C5 -61°; C8-C9-C10-C11 170° | 0.00
2: C1-C2-C4-C5 -173°; C8-C9-C10-C11 154° | 0.55
3: C1-C2-C4-C5 -85°; C8-C9-C10-C11 155° | 1.47
4: C1-C2-C4-C5 -63°; C8-C9-C10-C11 68° | 1.65